# Reaction thermochemistry, computed (gas phase, 298.15 K, ±3 kJ/mol)

reaction                                                                                                        heat of reaction (kJ/mol)
CC(CCc1ccccc1)[N+](=O)[O-] + 3 hydrogen, [H][H] -> CC(N)CCc1ccccc1 + 2 water, O                                 -423.5
CC(CCc1ccccc1)[N+](=O)[O-] + chlorine, ClCl -> CC(C(Cl)Cc1ccccc1)[N+](=O)[O-] + hydrogen chloride, Cl           -114.8
CC(CCc1ccccc1)[N+](=O)[O-] + chlorine, ClCl -> CC(CCc1cccc(Cl)c1)[N+](=O)[O-] + hydrogen chloride, Cl           -122.6
CC(CCc1ccccc1)[N+](=O)[O-] + methane, C -> CC(C)[N+](=O)[O-] + ethylbenzene, CCc1ccccc1                         17.7
CC(CCc1ccccc1)[N+](=O)[O-] + chlorine, ClCl -> CC(Cl)(CCc1ccccc1)[N+](=O)[O-] + hydrogen chloride, Cl           -105.7
CC(CCc1ccccc1)[N+](=O)[O-] + chlorine, ClCl -> CC(CCc1ccc(Cl)cc1)[N+](=O)[O-] + hydrogen chloride, Cl           -122.8
CC(CCc1ccccc1)[N+](=O)[O-] + nitric acid, O[N+](=O)[O-] -> CC(CCc1cccc([N+](=O)[O-])c1)[N+](=O)[O-] + water, O  -124.5
CC(CCc1ccccc1)[N+](=O)[O-] + nitric acid, O[N+](=O)[O-] -> CC(CCc1ccccc1[N+](=O)[O-])[N+](=O)[O-] + water, O    -118.0
CC(CCl)C(C)(C)C + methane, C -> ethane, CC + CC(C)(C)CCCl                                                       9.1
CC(CCl)C(C)(C)C + methane, C -> neopentane, CC(C)(C)C + CCCCl                                                   2.4
CC(CCl)C(C)(C)C -> C=C(C)C(C)(C)C + hydrogen chloride, Cl                                                       51.4
CC(CCl)C(C)(C)C + chlorine, ClCl -> CC(C)(C)C(CCl)CCl + hydrogen chloride, Cl                                   -116.2
CC(CCl)C(C)(C)C + water, O -> CC(CO)C(C)(C)C + hydrogen chloride, Cl                                            28.9
CC(CCl)C(C)(C)C + chlorine, ClCl -> CC(C)(C)C(C)(Cl)CCl + hydrogen chloride, Cl                                 -123.8
CC(CCl)C(F)(F)F -> C=C(C)C(F)(F)F + hydrogen chloride, Cl                                                       60.4
CC(CCl)C(F)(F)F + chlorine, ClCl -> FC(F)(F)C(CCl)CCl + hydrogen chloride, Cl                                   -104.9
CC(CCl)C(F)(F)F + chlorine, ClCl -> CC(C(Cl)Cl)C(F)(F)F + hydrogen chloride, Cl                                 -102.5
CC(CCl)C(F)(F)F + water, O -> CC(CO)C(F)(F)F + hydrogen chloride, Cl                                            21.9
CC(CCl)C(F)(F)F + methane, C -> CCC(F)(F)F + chloroethane, CCCl                                                 6.6
CC(CCl)OS(=O)(=O)O + chlorine, ClCl -> CC(Cl)(CCl)OS(=O)(=O)O + hydrogen chloride, Cl                           -109.6
CC(CCl)OS(=O)(=O)O + water, O -> CC(O)CCl + O=S(=O)(O)O                                                         14.4
CC(CCl)OS(=O)(=O)O -> C=C(C)OS(=O)(=O)O + hydrogen chloride, Cl                                                 65.5
CC(CCl)OS(=O)(=O)O + chlorine, ClCl -> CC(OS(=O)(=O)O)C(Cl)Cl + hydrogen chloride, Cl                           -104.7
CC(CCl)OS(=O)(=O)O + methane, C -> chloroethane, CCCl + CCOS(=O)(=O)O                                           21.0
CC(CCl)OS(=O)(=O)O + water, O -> CC(CO)OS(=O)(=O)O + hydrogen chloride, Cl                                      10.7